# Enthalpies of homolysis of CC(C)CC(=O)OP(=O)(O)O, computed (isolated molecules, 298.15 K, machine-learned potential, ±0.02 eV)

bond  radicals formed                  enthalpy of homolysis (eV)
C-C   C[CH]C + [CH2]C(=O)OP(=O)(O)O    3.685
C-C   [CH3] + C[CH]CC(=O)OP(=O)(O)O    3.879
C-H   CC(C)[CH]C(=O)OP(=O)(O)O + [H]   4.075
C-C   [CH2]C(C)C + O=[C]OP(=O)(O)O     4.214
C-H   C[C](C)CC(=O)OP(=O)(O)O + [H]    4.215
C-O   CC(C)C[C]=O + [O]P(=O)(O)O       4.421
C-H   [CH2]C(C)CC(=O)OP(=O)(O)O + [H]  4.441
O-P   CC(C)CC([O])=O + O=[P](O)O       4.798
O-H   CC(C)CC(=O)OP([O])(=O)O + [H]    5.039
O-P   CC(C)CC(=O)O[P](=O)O + [OH]      5.360